**Calculated proton affinities (gas phase, 298.15 K, ±2 kJ/mol)**

N#CCC(O)C(O)CCF:

ion formed: atom | proton affinity (kJ/mol)
[NH+]#CCC(O)C(O)CCF: N | 814
N#CCC([OH2+])C(O)CCF: O | 810
N#CCC(O)C([OH2+])CCF: O | 809

CSC1CCC(C(C)(C)C)CC1:

C[SH+]C1CCC(C(C)(C)C)CC1: S | 870

COC(=O)c1cccc([N+](=O)[O-])c1:

COC(=[OH+])c1cccc([N+](=O)[O-])c1: O | 810
C[OH+]C(=O)c1cccc([N+](=O)[O-])c1: O | 724

C#Cc1ccc2ccc(-c3ccccc3)cc2n1:

C#Cc1ccc2ccc(-c3ccccc3)cc2[nH+]1: N | 966

CC(=O)OC1CC(F)CCC1=O:

CC(=[OH+])OC1CC(F)CCC1=O: O | 849
CC(=O)[OH+]C1CC(F)CCC1=O: O | 775

N#CCC(N)CCCl:

N#CCC([NH3+])CCCl: N | 893
[NH+]#CCC(N)CCCl: N | 803

CC(=O)OCc1ccco1:

CC(=[OH+])OCc1ccco1: O | 851
CC(=O)[OH+]Cc1ccco1: O | 766

CNCc1nnn(CC(N)=O)c1[Si](C)(C)C:

C[NH2+]Cc1nnn(CC(N)=O)c1[Si](C)(C)C: N | 978
CNCc1[nH+]nn(CC(N)=O)c1[Si](C)(C)C: N | 976
CNCc1n[nH+]n(CC(N)=O)c1[Si](C)(C)C: N | 928